## Conformers (computed, isolated molecules, atoms numbered as in the SMILES, hydrogens last, from a machine-learned potential, ±0.4 kJ/mol)

### Cc1ccc(CN(C)/C=C\C#N)cc1

conformer: shape | relative energy (kJ/mol)
1: C4-C5-C6-N7 42°; C5-C6-N7-C8 63°; C6-N7-C9-C10 164° | 0.0
2: C4-C5-C6-N7 44°; C5-C6-N7-C8 62°; C6-N7-C9-C10 164° | 0.0
3: C4-C5-C6-N7 -43°; C5-C6-N7-C8 -62°; C6-N7-C9-C10 -165° | 0.1
4: C4-C5-C6-N7 79°; C5-C6-N7-C8 66°; C6-N7-C9-C10 -5° | 1.4

### Cc1ccc(CN(C)/C=C/C(=O)O)cc1

1: C4-C5-C6-N7 52°; C5-C6-N7-C8 62°; C6-N7-C9-C10 164°; C9-C10-C11-O12 0°; C10-C11-O13-H28 -180° | 0.0
2: C4-C5-C6-N7 -130°; C5-C6-N7-C8 61°; C6-N7-C9-C10 163°; C9-C10-C11-O12 0°; C10-C11-O13-H28 -180° | 0.1
3: C4-C5-C6-N7 -47°; C5-C6-N7-C8 -61°; C6-N7-C9-C10 -164°; C9-C10-C11-O12 1°; C10-C11-O13-H28 180° | 0.1
4: C4-C5-C6-N7 137°; C5-C6-N7-C8 -62°; C6-N7-C9-C10 -163°; C9-C10-C11-O12 -180°; C10-C11-O13-H28 -180° | 2.9
5: C4-C5-C6-N7 52°; C5-C6-N7-C8 61°; C6-N7-C9-C10 162°; C9-C10-C11-O12 179°; C10-C11-O13-H28 180° | 2.9

### Cc1ccc(CN(C)/C=C\C(=O)O)cc1

1: C4-C5-C6-N7 21°; C5-C6-N7-C8 73°; C6-N7-C9-C10 161°; C9-C10-C11-O12 -14°; C10-C11-O13-H28 175° | 0.0
2: C4-C5-C6-N7 68°; C5-C6-N7-C8 64°; C6-N7-C9-C10 11°; C9-C10-C11-O12 5°; C10-C11-O13-H28 -178° | 2.4
3: C4-C5-C6-N7 -38°; C5-C6-N7-C8 -65°; C6-N7-C9-C10 172°; C9-C10-C11-O12 -12°; C10-C11-O13-H28 175° | 2.9
4: C4-C5-C6-N7 -62°; C5-C6-N7-C8 -50°; C6-N7-C9-C10 14°; C9-C10-C11-O12 10°; C10-C11-O13-H28 -175° | 6.4

### Cc1ccc(CN(C)/C=C/C(C)C)cc1

1: C4-C5-C6-N7 54°; C5-C6-N7-C8 58°; C6-N7-C9-C10 149°; C9-C10-C11-C12 122° | 0.0
2: C4-C5-C6-N7 45°; C5-C6-N7-C8 58°; C6-N7-C9-C10 151°; C9-C10-C11-C12 124° | 0.3
3: C4-C5-C6-N7 -123°; C5-C6-N7-C8 57°; C6-N7-C9-C10 6°; C9-C10-C11-C12 124° | 1.8
4: C4-C5-C6-N7 55°; C5-C6-N7-C8 58°; C6-N7-C9-C10 150°; C9-C10-C11-C12 128° | 2.0
5: C4-C5-C6-N7 55°; C5-C6-N7-C8 58°; C6-N7-C9-C10 150°; C9-C10-C11-C12 128° | 2.1

### Cc1ccc(CN(C)/C=C\C(C)C)cc1

1: C4-C5-C6-N7 144°; C5-C6-N7-C8 -72°; C6-N7-C9-C10 -67°; C9-C10-C11-C12 -122° | 0.0
2: C4-C5-C6-N7 38°; C5-C6-N7-C8 73°; C6-N7-C9-C10 66°; C9-C10-C11-C12 -116° | 0.1
3: C4-C5-C6-N7 132°; C5-C6-N7-C8 -67°; C6-N7-C9-C10 -73°; C9-C10-C11-C12 -121° | 0.2
4: C4-C5-C6-N7 -135°; C5-C6-N7-C8 62°; C6-N7-C9-C10 151°; C9-C10-C11-C12 101° | 1.7
5: C4-C5-C6-N7 51°; C5-C6-N7-C8 67°; C6-N7-C9-C10 161°; C9-C10-C11-C12 -124° | 2.2

### Cc1ccc(CN(C)/C=C\C(N)=O)cc1

1: C4-C5-C6-N7 15°; C5-C6-N7-C8 76°; C6-N7-C9-C10 157°; C9-C10-C11-N12 165°; C10-C11-N12-H28 -175° | 0.0
2: C4-C5-C6-N7 -165°; C5-C6-N7-C8 75°; C6-N7-C9-C10 158°; C9-C10-C11-N12 164°; C10-C11-N12-H28 -175° | 0.1
3: C4-C5-C6-N7 40°; C5-C6-N7-C8 65°; C6-N7-C9-C10 -174°; C9-C10-C11-N12 -166°; C10-C11-N12-H28 26° | 4.9
4: C4-C5-C6-N7 -40°; C5-C6-N7-C8 -63°; C6-N7-C9-C10 169°; C9-C10-C11-N12 167°; C10-C11-N12-H28 -174° | 5.0